## Computed bond strengths (isolated molecules, 298.15 K, from a machine-learned potential, ±1.8 kJ/mol)

### BCP(C)C

| bond | radicals formed | bond dissociation enthalpy (kJ/mol) |
| --- | --- | --- |
| C-P | B[CH2] + C[P]C | 277.0 |
| C-P | BC[P]C + methyl radical, [CH3] | 292.3 |
| C-H | B[CH]P(C)C + hydrogen atom, [H] | 344.7 |
| C-H | BCP([CH2])C + hydrogen atom, [H] | 407.8 |
| C-B | [BH2] + [CH2]P(C)C | 418.7 |
| B-H | [BH]CP(C)C + hydrogen atom, [H] | 436.1 |

### C=CC(C)S(C)=O

| bond | radicals formed | bond dissociation enthalpy (kJ/mol) |
| --- | --- | --- |
| C-S | C=C[CH]C + C[S]=O | 165.4 |
| C-S | C=CC(C)[S]=O + methyl radical, [CH3] | 228.9 |
| C-C | C=C[CH]S(C)=O + methyl radical, [CH3] | 318.2 |
| C-H | C=C[C](C)S(C)=O + hydrogen atom, [H] | 353.8 |
| C-C | vinyl radical, [CH]=C + C[CH]S(C)=O | 414.3 |
| C-H | [CH2]C(C=C)S(C)=O + hydrogen atom, [H] | 421.8 |
| C-H | [CH2]S(=O)C(C)C=C + hydrogen atom, [H] | 425.0 |
| C-H | C=[C]C(C)S(C)=O + hydrogen atom, [H] | 454.1 |
| C-H | [CH]=CC(C)S(C)=O + hydrogen atom, [H] | 464.4 |

### C#CN1CCC(C(N)=O)CC1

| bond | radicals formed | bond dissociation enthalpy (kJ/mol) |
| --- | --- | --- |
| C-C | C#CN1CC[CH]CC1 + N[C]=O | 360.3 |
| C-H | C#CN1CC[C](C(N)=O)CC1 + hydrogen atom, [H] | 388.4 |
| C-H | C#CN1[CH]CC(C(N)=O)CC1 + hydrogen atom, [H] | 390.1 |
| C-N | C#CN1CCC([C]=O)CC1 + amino radical, [NH2] | 411.9 |
| C-H | C#CN1C[CH]C(C(N)=O)CC1 + hydrogen atom, [H] | 420.8 |
| N-H | C#CN1CCC(C([NH])=O)CC1 + hydrogen atom, [H] | 467.8 |
| C-H | [C]#CN1CCC(C(N)=O)CC1 + hydrogen atom, [H] | 473.5 |
| C-N | [C]#C + NC(=O)C1CC[N]CC1 | 482.4 |